Calculated bonds broken and formed (gas phase, 298.15 K, bond dissociation enthalpies in kJ/mol, from a machine-learned potential, ±3 kJ/mol):

CN(C)N1CC(Cc2ccccc2)CC1=O + N -> NCc1ccccc1 + CN(C)N1CCCC1=O: ΔH 52.3 kJ/mol
  broken: C-C in CN(C)N1CC(Cc2ccccc2)CC1=O 319.4, N-H in N 448.6
  formed: C-N in NCc1ccccc1 305.6, C-H in CN(C)N1CCCC1=O 410.1